Computed positions (Å) and forces (eV/Å, ±0.009), one bond to hydrogen stretched or pressed. Atoms in the order of the SMILES, hydrogens last

molecule	bond	relaxed length (Å)	length (Å)	force on H, away from its neighbour (eV/Å)	energy above the relaxed shape (eV)
C#CC[C@@H]1C=C1C(C)=O	C3–H12	1.091	1.418	-4.348	0.970
CC(=O)CC(=N)CS(C)(=O)=O	C9–H22	1.086	1.196	-2.748	0.166
C=CCCC(=O)O/N=C/CN	C9–H19	1.089	1.001	3.745	0.149
COC/C=C(/C1CCC1)C1CC1	C10–H26	1.084	0.997	3.772	0.149
CC(C)/C=C\CCl	C5–H16	1.083	0.952	6.626	0.379
FC(F)(F)/C=C/[C@@H]1C[C@H]1c1ccc(Cl)cc1	C6–H18	1.083	1.408	-4.739	1.035

C#CC[C@@H]1C=C1C(C)=O:

atom x y z Fx Fy Fz
C1 -0.888 0.639 3.971 0.006 -0.012 0.063
C2 -0.845 0.832 2.781 -0.223 0.162 -0.352
C3 -0.790 1.021 1.332 -2.842 1.613 -0.903
C4 -0.704 -0.300 0.589 -0.307 0.169 -0.056
C5 0.626 -0.953 0.332 0.062 0.049 0.035
C6 0.049 -0.405 -0.699 -0.033 0.007 0.015
C7 0.060 -0.090 -2.134 -0.016 -0.003 -0.014
C8 1.272 -0.540 -2.902 0.021 0.018 -0.020
O9 -0.866 0.505 -2.645 0.015 -0.007 0.003
H10 -0.928 0.482 5.020 0.009 -0.004 -0.008
H11 0.077 1.635 1.078 -0.241 0.163 -0.094
H12 -1.942 1.731 0.909 3.550 -2.147 1.301
H13 -1.565 -0.944 0.743 0.008 0.003 -0.002
H14 1.445 -1.498 0.763 0.013 0.003 0.013
H15 2.157 -0.034 -2.514 -0.016 -0.011 -0.003
H16 1.424 -1.610 -2.767 -0.006 0.001 0.003
H17 1.146 -0.307 -3.955 0.000 -0.004 0.018

CC(=O)CC(=N)CS(C)(=O)=O:

atom x y z Fx Fy Fz
C1 1.276 2.088 -1.583 -0.028 -0.015 -0.007
C2 0.460 0.903 -2.004 0.017 0.001 0.019
O3 -0.457 0.979 -2.793 -0.009 0.007 -0.009
C4 0.818 -0.433 -1.374 0.027 0.009 0.018
C5 -0.347 -1.020 -0.593 0.017 0.006 0.004
N6 -1.567 -0.992 -0.941 -0.029 -0.005 -0.021
C7 -0.009 -1.665 0.725 0.038 -0.018 0.002
S8 0.079 -0.442 2.022 -0.076 0.047 -0.089
C9 -1.603 0.020 2.269 -0.965 0.733 -2.170
O10 0.558 -1.089 3.206 -0.003 -0.012 0.024
O11 0.784 0.695 1.494 0.025 0.011 -0.004
H12 0.917 2.984 -2.077 0.002 0.005 0.003
H13 2.323 1.915 -1.836 0.015 -0.002 0.000
H14 1.222 2.188 -0.498 0.000 -0.002 -0.003
H15 1.685 -0.331 -0.726 -0.015 0.000 -0.013
H16 1.065 -1.125 -2.181 -0.001 -0.004 -0.006
H17 -1.667 -0.502 -1.831 0.000 0.001 -0.009
H18 -0.764 -2.392 1.011 -0.009 -0.002 0.000
H19 0.978 -2.129 0.731 -0.021 0.008 0.000
H20 -1.578 0.846 2.976 -0.031 0.027 -0.067
H21 -2.140 -0.827 2.686 -0.042 0.009 -0.068
H22 -2.075 0.359 1.224 1.084 -0.802 2.394

C=CCCC(=O)O/N=C/CN:

atom x y z Fx Fy Fz
C1 2.270 4.337 -0.916 0.002 -0.002 0.001
C2 1.445 3.429 -1.432 -0.018 -0.014 -0.002
C3 1.542 1.956 -1.184 -0.014 0.015 -0.009
C4 0.285 1.426 -0.506 0.029 -0.006 0.005
C5 0.337 -0.065 -0.301 0.005 -0.003 -0.021
O6 1.217 -0.797 -0.639 0.005 0.001 0.000
O7 -0.804 -0.456 0.345 -0.046 0.003 0.040
N8 -0.856 -1.857 0.560 0.103 -0.094 -0.057
C9 -1.905 -2.134 1.222 2.250 -2.571 -1.028
C10 -2.200 -3.564 1.574 0.047 0.008 -0.042
N11 -1.259 -4.559 1.104 0.002 -0.024 -0.032
H12 3.093 4.046 -0.275 0.001 -0.002 0.004
H13 2.149 5.390 -1.124 0.005 0.009 -0.001
H14 0.630 3.758 -2.070 0.006 0.001 -0.003
H15 1.680 1.423 -2.126 0.004 0.001 0.003
H16 2.413 1.737 -0.567 0.008 -0.006 0.005
H17 -0.605 1.653 -1.095 -0.011 0.000 -0.006
H18 0.134 1.900 0.465 -0.005 0.007 0.006
H19 -2.538 -1.415 1.513 -2.371 2.685 1.093
H20 -2.278 -3.631 2.661 -0.004 -0.005 0.019
H21 -3.195 -3.803 1.193 0.001 -0.006 -0.007
H22 -0.339 -4.355 1.472 0.004 0.008 -0.003
H23 -1.163 -4.485 0.099 -0.001 -0.006 0.034

COC/C=C(/C1CCC1)C1CC1:

atom x y z Fx Fy Fz
C1 -1.132 4.128 -0.182 0.018 0.008 -0.018
O2 -1.126 2.769 -0.547 -0.002 -0.014 0.001
C3 -0.941 1.937 0.589 0.017 -0.005 0.006
C4 -1.001 0.508 0.166 0.021 -0.036 -0.013
C5 0.048 -0.316 0.044 -0.051 0.066 -0.042
C6 -0.122 -1.756 -0.318 -0.018 -0.029 -0.014
C7 -1.500 -2.449 -0.298 0.031 -0.012 -0.012
C8 -0.791 -3.726 0.207 -0.007 0.008 0.010
C9 0.374 -2.834 0.684 0.003 0.005 -0.022
C10 1.467 0.090 0.258 -1.451 1.166 -3.111
C11 2.409 0.065 -0.920 0.004 0.023 -0.043
C12 2.025 1.373 -0.291 -0.012 -0.008 -0.044
H13 -1.930 4.344 0.535 -0.014 0.001 0.012
H14 -0.175 4.422 0.263 0.000 -0.002 0.011
H15 -1.297 4.707 -1.086 -0.001 0.008 -0.006
H16 0.014 2.168 1.069 -0.015 0.001 -0.005
H17 -1.737 2.141 1.315 -0.007 0.005 0.002
H18 -1.990 0.124 -0.058 -0.011 0.001 0.006
H19 0.363 -1.943 -1.282 -0.008 0.004 0.015
H20 -2.133 -2.028 0.482 -0.008 0.005 0.010
H21 -2.060 -2.500 -1.228 -0.011 -0.001 -0.002
H22 -0.484 -4.362 -0.622 -0.004 0.003 0.004
H23 -1.305 -4.331 0.951 0.004 0.001 -0.007
H24 1.391 -3.205 0.573 0.005 -0.003 0.008
H25 0.218 -2.498 1.710 -0.002 -0.001 0.003
H26 1.868 -0.231 1.113 1.523 -1.206 3.233
H27 3.410 -0.309 -0.763 -0.010 -0.002 0.007
H28 1.983 -0.157 -1.888 0.000 0.007 0.002
H29 2.768 1.892 0.296 -0.001 0.000 0.008
H30 1.350 2.006 -0.848 0.003 0.002 -0.001

CC(C)/C=C\CCl:

atom x y z Fx Fy Fz
C1 1.681 0.249 1.102 -0.003 -0.011 -0.001
C2 0.657 0.332 -0.029 0.018 -0.013 0.009
C3 1.357 0.541 -1.371 -0.027 -0.009 -0.008
C4 -0.161 -0.923 -0.075 0.025 0.150 0.022
C5 -1.477 -1.061 0.109 2.608 5.810 0.507
C6 -2.430 0.035 0.423 0.069 0.135 0.021
Cl7 -3.582 0.279 -0.941 0.003 -0.005 -0.008
H8 1.193 0.132 2.069 0.004 0.004 -0.002
H9 2.341 -0.607 0.951 0.000 0.013 0.006
H10 2.296 1.148 1.132 0.003 -0.002 -0.001
H11 0.009 1.191 0.154 0.001 -0.011 -0.006
H12 1.956 1.451 -1.355 0.009 0.005 -0.002
H13 2.024 -0.297 -1.584 -0.001 0.002 -0.006
H14 0.635 0.615 -2.183 0.017 0.004 0.007
H15 0.409 -1.823 -0.289 -0.007 -0.017 -0.005
H16 -1.863 -1.928 0.029 -2.679 -6.036 -0.544
H17 -3.048 -0.205 1.283 -0.012 -0.014 0.004
H18 -1.944 0.989 0.586 -0.027 -0.005 0.006

FC(F)(F)/C=C/[C@@H]1C[C@H]1c1ccc(Cl)cc1:

atom x y z Fx Fy Fz
F1 1.445 4.158 3.476 0.005 -0.001 -0.008
C2 0.413 3.382 3.110 0.004 -0.034 0.074
F3 0.114 2.603 4.152 -0.004 0.120 0.000
F4 -0.629 4.204 2.915 -0.022 0.010 -0.011
C5 0.733 2.613 1.876 -0.121 -0.230 0.401
C6 0.686 1.284 1.826 -0.967 -2.073 3.231
C7 0.943 0.468 0.624 -0.100 -0.199 0.264
C8 1.113 1.068 -0.734 -0.044 0.060 0.009
C9 -0.160 0.330 -0.418 0.036 -0.010 0.013
C10 -0.467 -0.985 -1.027 0.014 -0.013 0.000
C11 -1.793 -1.334 -1.279 -0.011 0.005 -0.005
C12 -2.123 -2.559 -1.848 0.023 -0.007 0.008
C13 -1.109 -3.450 -2.166 -0.019 0.019 0.001
Cl14 -1.503 -4.980 -2.874 -0.003 -0.007 -0.004
C15 0.221 -3.130 -1.926 0.028 -0.004 0.005
C16 0.533 -1.902 -1.359 -0.013 0.006 -0.007
H17 1.011 3.226 1.029 0.018 -0.052 -0.031
H18 0.335 0.578 2.992 1.168 2.386 -3.925
H19 1.480 -0.453 0.813 0.008 0.011 -0.013
H20 1.052 2.140 -0.840 -0.005 0.016 -0.007
H21 1.807 0.586 -1.405 0.030 -0.009 -0.005
H22 -1.024 0.956 -0.236 -0.007 0.011 0.008
H23 -2.582 -0.638 -1.030 -0.003 -0.001 0.000
H24 -3.152 -2.822 -2.041 -0.008 -0.001 -0.002
H25 0.998 -3.835 -2.182 -0.010 0.004 0.004
H26 1.574 -1.665 -1.179 0.001 -0.004 -0.001